# Geometry, calculated (gas phase, Å, at the energy minimum)

## O=C(O)c1cccnc1S(=O)(=O)c1ncco1, C9H6N2O5S

23
C9H6N2O5S
O 2.8434 2.6383 1.0565
C 1.9436 1.9040 1.3657
O 1.8891 1.2083 2.5050
C 0.7119 1.7269 0.5422
C 0.2027 2.8496 -0.1023
C -0.9633 2.7394 -0.8436
C -1.5807 1.4986 -0.9282
N -1.0841 0.4017 -0.3530
C 0.0279 0.5246 0.3567
S 0.6306 -1.0471 0.9860
O 2.0372 -1.0987 0.7688
O 0.0440 -1.3117 2.2562
C -0.1243 -2.1540 -0.1713
N 0.3288 -2.4581 -1.3399
C -0.6173 -3.3425 -1.8333
C -1.5872 -3.5111 -0.9045
O -1.2793 -2.7478 0.1790
H 2.7397 1.3162 2.9500
H 0.7298 3.7883 -0.0075
H -1.3867 3.5948 -1.3477
H -2.4974 1.3677 -1.4864
H -0.5238 -3.7916 -2.8047
H -2.4846 -4.0961 -0.8437

Rotational constants (GHz): 0.793, 0.358, 0.286

## C[C@H](Oc1nnc2c(n1)CC[C@@H](SCP(C)C)C2)C(C)(C)C, C16H28N3OPS

50
C16H28N3OPS
C -1.1670 -0.1671 4.3096
C -0.9974 1.2458 3.7894
O -0.0393 1.2274 2.7040
C -0.4556 0.8704 1.4924
N -1.7301 0.5465 1.3065
N -2.1084 0.2133 0.0708
C -1.2179 0.2120 -0.9062
C 0.1277 0.5497 -0.6506
N 0.5111 0.8856 0.5650
C 1.1690 0.5073 -1.7295
C 0.5625 0.4373 -3.1245
C -0.5750 -0.5762 -3.2055
S -0.0927 -2.2559 -2.6893
C 1.3584 -2.5583 -3.7203
P 1.0025 -2.5052 -5.5334
C 2.6626 -3.0190 -6.1302
C 0.1114 -4.0989 -5.6929
C -1.7102 -0.1460 -2.2812
C -0.4739 2.2760 4.7990
C 0.9153 1.9071 5.3153
C -0.4122 3.6406 4.1125
C -1.4542 2.3589 5.9686
H -1.5245 -0.8085 3.5072
H -1.9013 -0.1953 5.1121
H -0.2223 -0.5602 4.6809
H -1.9483 1.6029 3.3919
H 1.7857 -0.3740 -1.5382
H 1.8170 1.3759 -1.6185
H 0.1469 1.4115 -3.3982
H 1.3320 0.2129 -3.8629
H -0.9396 -0.6323 -4.2302
H 2.1473 -1.8416 -3.4841
H 1.7147 -3.5494 -3.4287
H 2.6209 -3.1938 -7.2047
H 3.3818 -2.2208 -5.9495
H 3.0079 -3.9294 -5.6373
H -0.0935 -4.2946 -6.7446
H -0.8386 -4.0323 -5.1651
H 0.6905 -4.9279 -5.2818
H -2.4713 -0.9208 -2.1918
H -2.1970 0.7283 -2.7212
H 1.2742 2.6859 5.9893
H 1.6235 1.8121 4.4938
H 0.9023 0.9697 5.8710
H -0.0845 4.4017 4.8212
H 0.2849 3.6276 3.2767
H -1.3953 3.9299 3.7366
H -1.4621 1.4428 6.5573
H -2.4702 2.5518 5.6191
H -1.1672 3.1766 6.6302

Rotational constants (GHz): 0.786, 0.079, 0.078

## CSCC(=O)c1cccc(C#N)c1, C10H9NOS

22
C10H9NOS
C 2.0611 -1.6187 2.5197
S 0.3405 -1.8607 2.0446
C -0.2519 -0.1569 2.2074
C 0.4221 0.7107 1.1745
O 1.3812 1.3894 1.4852
C -0.0678 0.6949 -0.2403
C 0.5432 1.5593 -1.1508
C 0.1257 1.6014 -2.4733
C -0.9064 0.7783 -2.9049
C -1.5183 -0.0890 -1.9986
C -2.5840 -0.9443 -2.4366
N -3.4477 -1.6308 -2.7884
C -1.1023 -0.1328 -0.6676
H 2.1264 -1.2563 3.5428
H 2.5354 -2.5945 2.4509
H 2.5624 -0.9248 1.8499
H -0.0111 0.2284 3.1956
H -1.3323 -0.1928 2.0834
H 1.3442 2.1920 -0.7968
H 0.6023 2.2747 -3.1706
H -1.2410 0.7997 -3.9316
H -1.5818 -0.8271 0.0057

Rotational constants (GHz): 1.112, 0.446, 0.345

## CC(=O)c1cccc(S(=O)(=O)NCC2CC2)c1, C12H15NO3S

32
C12H15NO3S
C -3.1825 2.3205 -0.4841
C -3.5041 0.9316 0.0019
O -4.5849 0.4222 -0.2110
C -2.4526 0.1791 0.7585
C -2.7619 -1.0905 1.2498
C -1.8217 -1.8167 1.9679
C -0.5556 -1.2870 2.1962
C -0.2468 -0.0262 1.6958
S 1.3794 0.6277 1.9207
O 1.9201 0.0527 3.1074
O 1.2889 2.0371 1.7246
N 2.2675 0.0365 0.6872
C 1.8877 0.3694 -0.6869
C 2.8934 -0.2083 -1.6352
C 2.4485 -0.5787 -3.0176
C 2.7670 -1.6576 -2.0194
C -1.1854 0.7137 0.9848
H -2.8712 2.9580 0.3429
H -4.0643 2.7364 -0.9594
H -2.3615 2.2896 -1.2009
H -3.7508 -1.4839 1.0631
H -2.0741 -2.7917 2.3590
H 0.1828 -1.8287 2.7706
H 2.5001 -0.9376 0.8325
H 1.8532 1.4549 -0.7603
H 0.8927 -0.0222 -0.9328
H 3.8966 0.1799 -1.5298
H 1.4093 -0.4224 -3.2663
H 3.1396 -0.4179 -3.8295
H 3.6714 -2.2285 -2.1588
H 1.9350 -2.2117 -1.6080
H -0.9157 1.7003 0.6371

Rotational constants (GHz): 0.526, 0.280, 0.236

## Oc1cnc2c(n1)[C@H](C(F)F)[C@H](C[C@@H]1CCNC1)NCC2, C14H20F2N4O

41
C14H20F2N4O
O -2.5212 1.8043 2.9129
C -1.6973 0.7579 2.7194
C -2.0350 -0.4831 3.2602
N -1.2467 -1.5348 3.0845
C -0.1199 -1.3665 2.3787
C 0.2025 -0.1171 1.8466
N -0.5962 0.9432 2.0163
C 1.4338 0.0432 0.9988
C 1.8301 1.4978 0.8466
F 2.9410 1.5786 0.0573
F 2.1889 1.9880 2.0627
C 1.3196 -0.7409 -0.3457
C -0.0410 -0.6363 -1.0328
C -0.4506 0.7608 -1.4723
C -1.8060 0.7761 -2.2213
C -1.5557 1.6228 -3.4776
N -0.3596 2.3900 -3.1295
C 0.5052 1.4206 -2.4678
N 1.6805 -2.1506 -0.2019
C 0.8637 -2.9837 0.6726
C 0.7474 -2.5708 2.1480
H -2.1126 2.5624 2.4805
H -2.9455 -0.6096 3.8286
H 2.2783 -0.4018 1.5344
H 1.0720 2.1533 0.4311
H 2.0715 -0.3196 -1.0142
H -0.8208 -1.0401 -0.3822
H 0.0018 -1.2870 -1.9100
H -0.5447 1.4089 -0.6012
H -2.5843 1.2126 -1.5986
H -2.1207 -0.2333 -2.4851
H -2.3835 2.2865 -3.7186
H -1.3831 0.9637 -4.3384
H 0.0791 2.7931 -3.9463
H 1.3576 1.9126 -2.0017
H 0.8890 0.6530 -3.1596
H 2.6493 -2.2166 0.0825
H -0.1377 -3.0628 0.2473
H 1.2953 -3.9841 0.6337
H 1.7501 -2.3988 2.5516
H 0.3056 -3.3920 2.7110

Rotational constants (GHz): 0.369, 0.249, 0.228